Boat cut from copper, Cu30, calculated:

Root-mean-square spreads of the atoms along three axes (Å): as cut 3.4 × 2.6 × 1.2, relaxed 2.4 × 1.9 × 1.4

Energy released: 11.5 eV, error not measured

* * *

Cup cut from silver, Ag60, heated, 1.5 ps at each temperature:

temperature (K)  bonds left from before heating  pieces  outcome
300              100%                            1       bends but holds
700              98%                             1       bends but holds
1100             86%                             1       bends but holds
1600             66%                             1       loses its order and draws into a ball
2200             47%                             1       loses its order and draws into a ball

Relaxed (Å):
Ag (-3.88, -3.55, -0.06); Ag (-3.23, -3.99, 3.58); Ag (-3.37, -1.69, 1.91); Ag (-3.30, 0.78, 0.62); Ag (-3.69, -1.34, 4.59); Ag (-2.01, 0.40, 3.09); Ag (-1.57, -0.02, 5.81); Ag (-1.57, 2.81, 1.88); Ag (-0.45, 2.23, 4.48); Ag (-1.44, -4.12, -1.39); Ag (-0.73, -5.38, 3.28); Ag (-1.54, -3.65, 1.32); Ag (-2.19, -2.83, 6.36); Ag (-2.04, -1.51, -0.56); Ag (-2.30, 0.76, -2.18); Ag (-0.72, 1.00, -0.04); Ag (0.72, -0.32, 4.14); Ag (1.10, 1.48, 1.99); Ag (0.99, 0.98, 6.55); Ag (0.46, -5.37, 0.52); Ag (0.07, -4.25, 5.64); Ag (0.71, -2.77, -0.41); Ag (-1.12, -2.36, 3.91); Ag (0.05, -0.83, -2.24); Ag (-0.16, -1.10, 1.62); Ag (0.41, 1.98, -2.28); Ag (0.55, 3.52, 0.13); Ag (0.64, 4.20, 2.88); Ag (2.98, -4.05, 0.46); Ag (2.06, -5.39, 4.09); Ag (1.07, -3.49, 2.47); Ag (0.37, -1.73, 6.73); Ag (3.17, -2.14, -1.53); Ag (2.56, 0.30, -2.83); Ag (1.84, -0.13, -0.18); Ag (3.05, 3.61, 1.56); Ag (1.19, 3.71, 6.17); Ag (4.00, -3.67, 2.96); Ag (2.21, -2.63, 4.87); Ag (2.61, -1.25, 2.26); Ag (3.06, -0.96, 7.01); Ag (4.55, 0.20, -0.92); Ag (3.44, 0.01, 4.54); Ag (3.99, 1.06, 1.82); Ag (3.55, 1.99, 6.60); Ag (2.85, 2.40, -0.92); Ag (2.44, 2.54, 4.12); Ag (4.86, -2.01, 0.83); Ag (4.93, -2.36, 5.20); Ag (5.79, -0.45, 3.22); Ag (5.61, 0.13, 6.32); Ag (5.43, 2.63, 0.17); Ag (5.17, 2.20, 4.27); Ag (7.58, -1.60, 5.16); Ag (6.77, -0.06, 0.57); Ag (8.16, 0.04, 7.28); Ag (6.68, -2.94, 2.85); Ag (7.06, 1.98, 2.31); Ag (7.74, 1.17, 4.83); Ag (8.46, -0.60, 2.70)

* * *

Gate cut from gold, Au60:

Root-mean-square spreads of the atoms along three axes (Å): as cut 7.7 × 3.5 × 1.4, relaxed 5.0 × 2.4 × 1.9

Energy released: 29.6 eV, error not measured

As cut (Å):
Au -14.15 0.00 6.06
Au -14.18 2.04 8.08
Au -12.13 -0.01 8.09
Au -12.14 2.05 6.05
Au -10.11 -2.01 8.10
Au -10.13 -0.01 -2.03
Au -10.12 -0.02 2.04
Au -10.11 0.00 6.07
Au -10.11 0.03 10.08
Au -10.12 2.03 0.00
Au -10.14 2.01 4.03
Au -10.10 2.03 8.08
Au -8.08 -2.03 2.04
Au -8.11 -2.07 6.06
Au -8.09 -0.01 -0.02
Au -8.08 -0.00 4.04
Au -8.10 0.04 8.09
Au -8.08 2.04 -2.00
Au -8.09 2.02 2.04
Au -8.10 2.03 6.11
Au -6.05 -2.05 8.12
Au -6.06 -0.03 1.99
Au -6.07 0.02 6.05
Au -6.07 0.01 10.09
Au -6.08 2.04 8.09
Au -4.07 -0.03 8.10
Au -4.08 2.02 6.06
Au -2.03 -2.04 8.08
Au -2.01 -0.01 6.08
Au -2.04 0.05 10.11
Au -2.03 1.98 8.05
Au 0.00 -0.03 8.10
Au -0.04 2.04 6.06
Au 2.01 -2.04 8.09
Au 2.04 0.01 6.04
Au 2.00 0.03 10.09
Au 2.01 2.01 8.06
Au 4.07 -0.02 8.06
Au 4.02 2.02 6.09
Au 6.09 -2.02 0.01
Au 6.05 -2.02 4.07
Au 6.09 -2.00 8.08
Au 6.08 0.00 -1.99
Au 6.05 0.01 2.00
Au 6.05 -0.01 6.09
Au 6.04 -0.02 10.10
Au 6.07 2.01 -0.01
Au 6.12 2.02 4.09
Au 6.06 2.01 8.10
Au 8.08 -0.02 -0.01
Au 8.09 0.00 4.07
Au 8.10 0.02 8.09
Au 8.09 2.02 -2.01
Au 8.11 2.03 2.03
Au 8.08 2.02 6.06
Au 10.11 -2.02 8.11
Au 10.12 0.01 6.11
Au 10.12 -0.01 10.11
Au 10.14 2.08 8.08
Au 12.14 -0.02 8.05

Relaxed (Å):
Au -10.00 -1.36 6.17
Au -8.83 0.04 9.56
Au -8.45 -2.19 8.16
Au -8.16 0.56 6.94
Au -6.19 -3.55 7.88
Au -7.99 -1.26 1.88
Au -8.49 -0.24 4.30
Au -7.40 -2.34 5.68
Au -6.51 -1.63 9.93
Au -6.81 1.04 2.61
Au -7.77 2.33 4.84
Au -6.37 0.93 9.02
Au -5.86 -1.51 3.49
Au -4.72 -2.82 5.65
Au -3.31 -0.93 4.29
Au -5.58 -0.02 5.84
Au -4.53 -1.24 8.00
Au -4.23 0.55 2.23
Au -5.12 2.39 4.20
Au -6.00 2.50 6.87
Au -3.54 -3.95 7.93
Au -2.51 1.73 3.95
Au -2.86 0.56 6.67
Au -4.29 -0.15 10.49
Au -3.98 2.07 8.71
Au -2.36 -1.99 9.46
Au -3.49 3.25 6.18
Au -2.14 -2.18 6.49
Au -0.77 -0.25 5.02
Au -1.84 0.69 9.71
Au -1.43 2.72 7.92
Au -0.31 -0.88 8.09
Au -0.94 3.46 5.34
Au 0.55 -2.44 6.07
Au 0.14 1.74 3.48
Au 0.69 1.41 9.11
Au 1.12 3.19 7.07
Au 1.60 0.33 6.58
Au 1.57 4.03 4.53
Au 2.92 -1.83 1.62
Au 1.62 -1.08 3.94
Au 3.17 -1.98 6.21
Au 3.54 -0.05 -0.35
Au 1.88 0.64 1.73
Au 2.79 1.39 4.31
Au 3.18 1.98 8.38
Au 3.90 2.39 0.89
Au 1.69 3.38 1.95
Au 3.69 3.42 6.09
Au 5.32 -0.44 1.67
Au 4.35 -1.59 3.87
Au 4.42 0.51 6.36
Au 6.02 1.26 -0.28
Au 6.21 2.11 2.32
Au 4.10 3.60 3.34
Au 5.90 -1.75 6.08
Au 6.60 -0.04 3.98
Au 5.72 2.56 7.74
Au 6.01 2.52 4.95
Au 7.20 0.62 6.53

* * *

Giraffe cut from silicon, H76Si75, heated, 1.5 ps at each temperature:

| temperature (K) | bonds left from before heating | pieces | outcome |
| --- | --- | --- | --- |
| 300 | 100% | 1 | holds its shape |
| 700 | 100% | 1 | bends but holds |
| 1100 | 100% | 1 | holds its shape |
| 1600 | 100% | 1 | holds its shape |
| 2200 | 97% | 2 | loses a piece |

Pieces at the end of 2200 K: H75Si75 and H

* * *

Mushroom cut from silver, Ag34, heated, 1.5 ps at each temperature:

| temperature (K) | bonds left from before heating | pieces | outcome |
| --- | --- | --- | --- |
| 300 | 100% | 1 | bends but holds |
| 700 | 98% | 1 | bends but holds |
| 1100 | 78% | 1 | rearranges |
| 1600 | 65% | 1 | loses its order |
| 2200 | 49% | 1 | loses its order |

Relaxed (Å):
Ag 0.23 -4.50 10.35
Ag -1.80 -2.47 7.72
Ag -1.56 -2.31 10.84
Ag -1.66 -0.02 9.21
Ag -1.75 2.42 7.72
Ag -1.69 2.32 10.76
Ag 0.20 4.47 10.42
Ag 0.67 -4.27 7.59
Ag -2.26 -2.29 4.97
Ag 0.34 -2.25 5.82
Ag 0.43 -2.07 9.13
Ag -3.28 0.00 3.90
Ag -2.51 -0.01 6.57
Ag 0.39 0.03 7.35
Ag 0.07 0.03 11.39
Ag -2.26 2.28 4.99
Ag 0.36 2.29 5.77
Ag 0.44 2.05 9.23
Ag 0.62 4.24 7.64
Ag 2.78 -3.79 9.44
Ag 2.59 -1.98 7.34
Ag 1.62 -2.36 11.57
Ag -0.56 0.01 4.53
Ag 2.24 0.02 5.42
Ag 2.13 -0.02 9.51
Ag 2.57 2.00 7.38
Ag 1.68 2.38 11.63
Ag 2.76 3.81 9.47
Ag 5.02 -2.90 8.04
Ag 4.23 -1.50 10.24
Ag 4.43 0.01 7.79
Ag 2.86 -0.01 12.18
Ag 4.21 1.51 10.24
Ag 5.00 2.94 8.06

* * *

Starfish cut from table salt, Na20Cl20:

Root-mean-square spreads of the atoms along three axes (Å): as cut 5.1 × 3.9 × 1.5, relaxed 5.0 × 2.5 × 1.4

Energy released: 11.5 eV, ±2%